# Enthalpies of isomers (computed, gas phase, 298.15 K)

## C14H21N5O4 (±0.3 kcal/mol)

isomer,ΔH relative to the lowest isomer listed (kcal/mol)
COC(=O)c1nnn([C@@](C)(C#N)CCC[C@@H]2CCO[C@@H](O)C2)n1,0.0
COC(=O)c1nnn([C@@](C)(C#N)CCC[C@H]2CCO[C@H](O)C2)n1,0.1
COC(=O)c1nnn([C@@](C)(C#N)CCC[C@H]2CCO[C@@H](O)C2)n1,1.6
COC(=O)c1nnn([C@@](C)(C#N)CCC[C@@H]2CCO[C@H](O)C2)n1,1.9

## C11H13F3O2 (±0.7 kcal/mol)

isomer,ΔH relative to the lowest isomer listed (kcal/mol)
Cc1ccc(C[C@@H](CO)OC(F)(F)F)cc1,0.0
OCC(CO)Cc1ccc(C(F)(F)F)cc1,5.0